# Computed geometry (gas phase, Å, at the energy minimum)

## CS(=O)(=O)[C@@H](CO)[C@]1(CN)CC[C@@H](C#N)C1, C10H18N2O3S

34
C10H18N2O3S
C 2.314 -0.848 -2.042
S 0.737 -1.571 -1.702
O -0.234 -0.857 -2.490
O 0.885 -2.988 -1.880
C 0.374 -1.350 0.062
C 1.669 -1.533 0.860
O 2.498 -0.397 0.847
C -0.516 -0.138 0.430
C -0.597 0.003 1.966
N 0.584 0.621 2.588
C -1.971 -0.383 -0.050
C -2.522 1.000 -0.377
C -1.322 1.667 -1.059
C -1.437 3.120 -1.144
N -1.525 4.273 -1.173
C -0.116 1.221 -0.209
H 2.456 -1.048 -3.103
H 3.084 -1.331 -1.452
H 2.298 0.218 -1.849
H -0.224 -2.253 0.228
H 1.405 -1.809 1.884
H 2.227 -2.371 0.444
H 2.086 0.200 1.496
H -1.506 0.566 2.195
H -0.729 -0.990 2.398
H 0.487 1.627 2.610
H 0.659 0.326 3.552
H -1.973 -0.992 -0.950
H -2.553 -0.903 0.713
H -3.401 0.972 -1.016
H -2.781 1.551 0.529
H -1.216 1.263 -2.065
H 0.069 1.967 0.563
H 0.790 1.167 -0.803

Rotational constants (GHz): 0.647, 0.396, 0.324

## CS(=O)(=O)[C@@H](CO)[C@@]1([N+](=O)[O-])CCC[C@@H]2CSC[C@@](N)(C(F)F)[C@H]21, C13H22F2N2O5S2

46
C13H22F2N2O5S2
C 3.388 -0.549 -1.746
S 1.965 -1.209 -0.936
O 1.683 -2.505 -1.485
O 2.207 -1.100 0.476
C 0.693 -0.039 -1.490
C 0.612 -0.201 -3.037
O 1.350 0.795 -3.705
C -0.698 -0.054 -0.801
N -1.472 1.125 -1.520
O -0.849 1.897 -2.238
O -2.663 1.201 -1.315
C -1.529 -1.308 -1.147
C -1.305 -2.500 -0.227
C -1.538 -2.112 1.220
C -0.602 -0.978 1.617
C -0.754 -0.663 3.112
S -2.036 0.557 3.410
C -1.167 1.920 2.602
C -0.317 1.582 1.339
N -0.530 2.726 0.457
C 1.177 1.487 1.711
F 1.517 2.487 2.568
F 1.938 1.703 0.595
C -0.875 0.260 0.723
H 3.606 0.426 -1.320
H 3.225 -0.481 -2.817
H 4.182 -1.256 -1.513
H 1.162 0.921 -1.294
H 1.030 -1.159 -3.338
H -0.427 -0.193 -3.360
H 0.867 1.618 -3.584
H -1.341 -1.596 -2.180
H -2.576 -1.015 -1.076
H -1.997 -3.286 -0.532
H -0.300 -2.900 -0.347
H -1.355 -2.969 1.870
H -2.576 -1.798 1.375
H 0.417 -1.323 1.467
H -1.036 -1.567 3.649
H 0.173 -0.304 3.559
H -0.551 2.438 3.331
H -1.951 2.598 2.268
H 0.184 2.786 -0.258
H -0.467 3.581 0.996
H 1.497 0.542 2.137
H -1.957 0.414 0.781

Rotational constants (GHz): 0.302, 0.192, 0.189

## CS(=O)(=O)[C@@H](CO)[C@]1([N+](=O)[O-])CCC[C@@H]2CSC[C@@](N)(C(F)F)[C@@H]21, C13H22F2N2O5S2

46
C13H22F2N2O5S2
C 2.507 -3.428 0.389
S 0.980 -3.054 -0.411
O 1.157 -3.363 -1.811
O -0.084 -3.705 0.290
C 0.878 -1.218 -0.279
C 1.219 -0.664 -1.668
O 0.268 -0.927 -2.671
C -0.419 -0.708 0.373
N -0.383 -1.208 1.848
O -1.347 -0.917 2.538
O 0.566 -1.861 2.240
C -1.708 -1.355 -0.214
C -2.889 -0.409 -0.341
C -2.494 0.736 -1.255
C -1.351 1.575 -0.658
C -0.505 2.135 -1.794
S 0.827 3.232 -1.254
C 1.543 2.250 0.078
C 0.539 1.710 1.099
N 1.318 0.941 2.063
C -0.100 2.922 1.805
F -0.926 2.493 2.797
F 0.880 3.651 2.407
C -0.620 0.848 0.507
H 2.429 -3.160 1.437
H 3.309 -2.891 -0.111
H 2.638 -4.500 0.264
H 1.696 -0.948 0.392
H 2.199 -1.058 -1.950
H 1.316 0.411 -1.606
H 0.348 -1.868 -2.868
H -1.962 -2.224 0.384
H -1.463 -1.716 -1.212
H -3.724 -0.962 -0.771
H -3.217 -0.052 0.637
H -3.339 1.387 -1.476
H -2.160 0.307 -2.203
H -1.810 2.438 -0.171
H -1.143 2.774 -2.407
H -0.136 1.347 -2.445
H 2.218 2.935 0.591
H 2.153 1.432 -0.297
H 2.072 1.521 2.411
H 0.751 0.709 2.872
H -0.655 3.592 1.156
H -1.374 0.851 1.294

Rotational constants (GHz): 0.327, 0.180, 0.163

## CS(=O)(=O)[C@@H](CO)Nc1cnc(S)o1, C6H10N2O4S2

24
C6H10N2O4S2
C 1.043 2.372 -0.192
S -0.609 2.200 0.395
O -0.692 2.736 1.723
O -1.507 2.690 -0.621
C -0.877 0.419 0.519
C -2.373 0.203 0.772
O -3.110 0.338 -0.423
N -0.441 -0.235 -0.695
C 0.432 -1.296 -0.568
C 0.441 -2.599 -0.924
N 1.691 -3.147 -0.621
C 2.339 -2.173 -0.088
S 3.943 -2.142 0.589
O 1.660 -0.996 -0.023
H 1.222 3.444 -0.220
H 1.119 1.933 -1.181
H 1.718 1.889 0.510
H -0.285 0.094 1.374
H -2.516 -0.820 1.115
H -2.719 0.885 1.551
H -3.027 1.258 -0.704
H -1.225 -0.424 -1.305
H -0.344 -3.179 -1.373
H 4.115 -3.452 0.389

Rotational constants (GHz): 1.015, 0.305, 0.256

## CS(=O)(=O)[C@@H](COC(N)=O)[C@H]1C[C@@H]1C#Cc1nnon1, C10H12N4O5S

32
C10H12N4O5S
C 3.083 1.848 2.615
S 2.494 0.246 2.157
O 2.041 -0.406 3.350
O 3.485 -0.378 1.327
C 1.054 0.583 1.138
C 1.451 1.430 -0.073
O 0.460 1.387 -1.099
C -0.681 2.054 -0.811
N -1.565 1.929 -1.826
O -0.857 2.681 0.209
C 0.459 -0.733 0.717
C -0.323 -1.577 1.668
C -1.055 -0.803 0.598
C -1.615 -1.459 -0.544
C -2.070 -1.984 -1.532
C -2.605 -2.512 -2.728
N -3.044 -1.714 -3.777
N -3.450 -2.478 -4.681
O -3.284 -3.792 -4.247
N -2.748 -3.779 -3.006
H 3.892 1.664 3.318
H 2.282 2.400 3.099
H 3.459 2.367 1.738
H 0.359 1.127 1.779
H 2.343 1.015 -0.535
H 1.624 2.465 0.217
H -1.419 1.220 -2.519
H -2.498 2.254 -1.656
H 1.008 -1.258 -0.052
H -0.254 -2.647 1.548
H -0.432 -1.227 2.683
H -1.593 0.077 0.925

Rotational constants (GHz): 0.611, 0.144, 0.127